# Heats of reaction, calculated (isolated molecules, 298.15 K, ±0.03 eV)

| reaction | type | heat of reaction (eV) | ΔG (eV) |
| --- | --- | --- | --- |
| Nc1ccc(C(=O)O)cn1 ⇌ Nc1ccccn1 (2-aminopyridine) + O=C=O (carbon dioxide) | loss of carbon dioxide | -0.120 | -0.579 |
| Nc1ccc(C(=O)O)cn1 + C (methane) ⇌ Cc1ccc(N)nc1 + O=CO (formic acid) | exchange of groups with methane | 0.502 | 0.391 |
| Nc1ccc(C(=O)O)cn1 + CO (methanol) ⇌ COC(=O)c1ccc(N)nc1 + O (water) | esterification with methanol | -0.207 | -0.159 |
| Nc1ccc(C(=O)O)cn1 + CN (methylamine) ⇌ CNC(=O)c1ccc(N)nc1 + O (water) | condensation of the acid with methylamine | -0.226 | -0.202 |
| Nc1ccc(C(F)(F)F)cn1 + ClCl (chlorine) ⇌ Nc1cc(Cl)c(C(F)(F)F)cn1 + Cl (hydrogen chloride) | chlorination of the aromatic ring | -1.154 | -1.122 |
| Nc1ccc(C(F)(F)F)cn1 + O[N+](=O)[O-] (nitric acid) ⇌ Nc1ccc(C(F)(F)F)c([N+](=O)[O-])n1 + O (water) | nitration of the aromatic ring with nitric acid | -0.987 | -0.928 |
| Nc1ccc(C(F)(F)F)cn1 + O[N+](=O)[O-] (nitric acid) ⇌ Nc1cc([N+](=O)[O-])c(C(F)(F)F)cn1 + O (water) | nitration of the aromatic ring with nitric acid | -0.922 | -0.854 |
| Nc1ccc(C(F)(F)F)cn1 + ClCl (chlorine) ⇌ Nc1ccc(C(F)(F)F)c(Cl)n1 + Cl (hydrogen chloride) | chlorination of the aromatic ring | -1.216 | -1.184 |
| Nc1ccc(C(F)(F)F)nc1 + ClCl (chlorine) ⇌ Nc1cnc(C(F)(F)F)c(Cl)c1 + Cl (hydrogen chloride) | chlorination of the aromatic ring | -1.080 | -1.051 |
| Nc1ccc(C(F)(F)F)nc1 + ClCl (chlorine) ⇌ Nc1ccc(C(F)(F)F)nc1Cl + Cl (hydrogen chloride) | chlorination of the aromatic ring | -1.372 | -1.339 |
| Nc1ccc(C(F)(F)F)nc1 + O[N+](=O)[O-] (nitric acid) ⇌ Nc1cnc(C(F)(F)F)c([N+](=O)[O-])c1 + O (water) | nitration of the aromatic ring with nitric acid | -0.886 | -0.817 |
| Nc1ccc(C2CC2)cn1 + ClCl (chlorine) ⇌ Nc1ncc(C2CC2)cc1Cl + Cl (hydrogen chloride) | chlorination of the aromatic ring | -1.281 | -1.254 |
| Nc1ccc(C2CC2)cn1 + ClCl (chlorine) ⇌ Nc1ccc(C2(Cl)CC2)cn1 + Cl (hydrogen chloride) | chlorination of a saturated carbon | -1.256 | -1.231 |
| Nc1ccc(C2CC2)cn1 + [H][H] (hydrogen) ⇌ CCCc1ccc(N)nc1 | opening of the three-membered ring with hydrogen | -1.559 | -1.226 |
| Nc1ccc(C2CC2)cn1 + O[N+](=O)[O-] (nitric acid) ⇌ Nc1ncc(C2CC2)cc1[N+](=O)[O-] + O (water) | nitration of the aromatic ring with nitric acid | -1.387 | -1.335 |
| Nc1ccc(C2CC2)nc1 + ClCl (chlorine) ⇌ Nc1ccc(C2CC2)nc1Cl + Cl (hydrogen chloride) | chlorination of the aromatic ring | -1.420 | -1.387 |
| Nc1ccc(C2CC2)nc1 + ClCl (chlorine) ⇌ Nc1ccc(C2(Cl)CC2)nc1 + Cl (hydrogen chloride) | chlorination of a saturated carbon | -1.318 | -1.279 |
| Nc1ccc(C2CC2)nc1 + [H][H] (hydrogen) ⇌ CCCc1ccc(N)cn1 | opening of the three-membered ring with hydrogen | -1.565 | -1.232 |
| Nc1ccc(C2CC2)nc1 + ClCl (chlorine) ⇌ Nc1cnc(C2CC2)c(Cl)c1 + Cl (hydrogen chloride) | chlorination of the aromatic ring | -1.312 | -1.289 |
| Nc1ccc(Cc2ccccc2)nc1 + ClCl (chlorine) ⇌ Nc1ccc(Cc2ccccc2Cl)nc1 + Cl (hydrogen chloride) | chlorination of the aromatic ring | -1.309 | -1.271 |
| Nc1ccc(Cc2ccccc2)nc1 + O[N+](=O)[O-] (nitric acid) ⇌ Nc1cnc(Cc2ccccc2)cc1[N+](=O)[O-] + O (water) | nitration of the aromatic ring with nitric acid | -1.341 | -1.259 |
| Nc1ccc(Cc2ccccc2)nc1 + ClCl (chlorine) ⇌ Nc1cnc(Cc2ccccc2)cc1Cl + Cl (hydrogen chloride) | chlorination of the aromatic ring | -1.325 | -1.286 |
| Nc1ccc(Cl)cn1 + O[N+](=O)[O-] (nitric acid) ⇌ Nc1cc([N+](=O)[O-])c(Cl)cn1 + O (water) | nitration of the aromatic ring with nitric acid | -0.972 | -0.918 |
| Nc1ccc(Cl)cn1 + ClCl (chlorine) ⇌ Nc1cc(Cl)c(Cl)cn1 + Cl (hydrogen chloride) | chlorination of the aromatic ring | -1.197 | -1.174 |
| Nc1ccc(Cl)cn1 + O[N+](=O)[O-] (nitric acid) ⇌ Nc1ncc(Cl)cc1[N+](=O)[O-] + O (water) | nitration of the aromatic ring with nitric acid | -1.306 | -1.253 |
| Nc1ccc(Cl)cn1 + ClCl (chlorine) ⇌ Nc1ncc(Cl)cc1Cl + Cl (hydrogen chloride) | chlorination of the aromatic ring | -1.266 | -1.242 |
| Nc1ccc(F)nc1 + ClCl (chlorine) ⇌ Nc1cnc(F)c(Cl)c1 + Cl (hydrogen chloride) | chlorination of the aromatic ring | -1.140 | -1.119 |
| Nc1ccc(F)nc1 + O[N+](=O)[O-] (nitric acid) ⇌ Nc1ccc(F)nc1[N+](=O)[O-] + O (water) | nitration of the aromatic ring with nitric acid | -1.286 | -1.215 |
| Nc1ccc(F)nc1 + ClCl (chlorine) ⇌ Nc1ccc(F)nc1Cl + Cl (hydrogen chloride) | chlorination of the aromatic ring | -1.364 | -1.332 |
| Nc1ccc(F)nc1 + O[N+](=O)[O-] (nitric acid) ⇌ Nc1cnc(F)cc1[N+](=O)[O-] + O (water) | nitration of the aromatic ring with nitric acid | -1.237 | -1.165 |
| Nc1ccc(N)nc1 + O[N+](=O)[O-] (nitric acid) ⇌ Nc1ccc(N)c([N+](=O)[O-])n1 + O (water) | nitration of the aromatic ring with nitric acid | -1.376 | -1.298 |
| Nc1ccc(N)nc1 + ClCl (chlorine) ⇌ Nc1ccc(N)c(Cl)n1 + Cl (hydrogen chloride) | chlorination of the aromatic ring | -1.413 | -1.380 |
| Nc1ccc(N)nc1 + O[N+](=O)[O-] (nitric acid) ⇌ Nc1cc([N+](=O)[O-])c(N)cn1 + O (water) | nitration of the aromatic ring with nitric acid | -1.312 | -1.235 |
| Nc1ccc(N)nc1 + ClCl (chlorine) ⇌ Nc1cnc(N)c(Cl)c1 + Cl (hydrogen chloride) | chlorination of the aromatic ring | -1.296 | -1.271 |
| Nc1ccc(O)cn1 + ClCl (chlorine) ⇌ Nc1ccc(O)c(Cl)n1 + Cl (hydrogen chloride) | chlorination of the aromatic ring | -1.431 | -1.399 |
| Nc1ccc(O)cn1 + O[N+](=O)[O-] (nitric acid) ⇌ Nc1ccc(O)c([N+](=O)[O-])n1 + O (water) | nitration of the aromatic ring with nitric acid | -1.468 | -1.386 |
| Nc1ccc(O)cn1 + ClCl (chlorine) ⇌ Nc1ncc(O)cc1Cl + Cl (hydrogen chloride) | chlorination of the aromatic ring | -1.280 | -1.256 |
| Nc1ccc(O)cn1 + O[N+](=O)[O-] (nitric acid) ⇌ Nc1ncc(O)cc1[N+](=O)[O-] + O (water) | nitration of the aromatic ring with nitric acid | -1.324 | -1.270 |
| Nc1ccc(S)nc1 + O[N+](=O)[O-] (nitric acid) ⇌ Nc1ccc(S)nc1[N+](=O)[O-] + O (water) | nitration of the aromatic ring with nitric acid | -1.330 | -1.256 |
| Nc1ccc(S)nc1 + ClCl (chlorine) ⇌ Nc1ccc(S)nc1Cl + Cl (hydrogen chloride) | chlorination of the aromatic ring | -1.391 | -1.361 |
| Nc1ccc(S)nc1 + O[N+](=O)[O-] (nitric acid) ⇌ Nc1cnc(S)c([N+](=O)[O-])c1 + O (water) | nitration of the aromatic ring with nitric acid | -1.183 | -1.098 |
| Nc1ccc(S)nc1 + ClCl (chlorine) ⇌ Nc1cnc(S)cc1Cl + Cl (hydrogen chloride) | chlorination of the aromatic ring | -1.304 | -1.277 |
| Nc1ccc([N+](=O)[O-])cn1 + O[N+](=O)[O-] (nitric acid) ⇌ Nc1ncc([N+](=O)[O-])cc1[N+](=O)[O-] + O (water) | nitration of the aromatic ring with nitric acid | -1.241 | -1.169 |
| Nc1ccc([N+](=O)[O-])cn1 + ClCl (chlorine) ⇌ Nc1ncc([N+](=O)[O-])cc1Cl + Cl (hydrogen chloride) | chlorination of the aromatic ring | -1.241 | -1.217 |
| Nc1ccc([N+](=O)[O-])cn1 + 3 [H][H] (hydrogen) ⇌ Nc1ccc(N)nc1 + 2 O (water) | reduction of the nitro group with hydrogen | -4.612 | -4.473 |
| Nc1ccc([N+](=O)[O-])cn1 + O[N+](=O)[O-] (nitric acid) ⇌ Nc1ccc([N+](=O)[O-])c([N+](=O)[O-])n1 + O (water) | nitration of the aromatic ring with nitric acid | -0.878 | -0.820 |